**Isomers, calculated (gas phase, 298.15 K, ±0.9 kJ/mol)**

C12H15NO:

| isomer | enthalpy above the lowest of these (kJ/mol) |
| --- | --- |
| CO[C@H]1CCC=C[C@@H]1c1ccncc1 | 0.0 |
| CO[C@H]1CCC=C[C@H]1c1ccncc1 | 6.0 |

C5H7ClF3NO:

| isomer | enthalpy above the lowest of these (kJ/mol) |
| --- | --- |
| CO/C(CC(F)(F)F)=N/CCl | 0.0 |
| CO/C(CC(F)(F)F)=N\CCl | 24.4 |